Conformers, calculated (isolated molecules, atoms numbered as in the SMILES, hydrogens last, ±0.4 kJ/mol):

Cc1cnn([C@@](N)(B(O)O)P(C)C)n1:

conformer: shape | relative energy (kJ/mol)
- 1: N4-N5-C6-N7 -153°; N5-C6-N7-H19 60°; N5-C6-B8-O9 -152°; C6-B8-O9-H21 3°; C6-B8-O10-H22 -11°; hydrogen bond O9-H···N7 2.24 Å; hydrogen bond O10-H···N4 1.92 Å | 0.00
- 2: N4-N5-C6-N7 35°; N5-C6-N7-H19 63°; N5-C6-B8-O9 26°; C6-B8-O9-H21 -9°; C6-B8-O10-H22 0°; hydrogen bond O9-H···N14 1.89 Å; hydrogen bond O10-H···N7 2.29 Å | 2.67
- 3: N4-N5-C6-N7 -131°; N5-C6-N7-H19 -51°; N5-C6-B8-O9 93°; C6-B8-O9-H21 179°; C6-B8-O10-H22 0°; hydrogen bond O10-H···N7 2.17 Å | 19.33
- 4: N4-N5-C6-N7 74°; N5-C6-N7-H19 -98°; N5-C6-B8-O9 -120°; C6-B8-O9-H21 -176°; C6-B8-O10-H22 180°; hydrogen bond N7-H···O9 2.20 Å | 46.19
- 5: N4-N5-C6-N7 -163°; N5-C6-N7-H19 -35°; N5-C6-B8-O9 157°; C6-B8-O9-H21 172°; C6-B8-O10-H22 -174° | 52.93

Cc1cnn(/C=N/O)n1:

- 1: N4-N5-C6-N7 -179°; C6-N7-O8-H15 -180° | 0.00
- 2: N4-N5-C6-N7 0°; C6-N7-O8-H15 -180° | 0.77

Cc1cnn(/C=N\O)n1:

- 1: N4-N5-C6-N7 179°; C6-N7-O8-H15 0°; hydrogen bond O8-H···N9 1.81 Å | 0.00
- 2: N4-N5-C6-N7 -1°; C6-N7-O8-H15 0°; hydrogen bond O8-H···N4 1.81 Å | 0.72
- 3: N4-N5-C6-N7 -180°; C6-N7-O8-H15 180° | 12.36
- 4: N4-N5-C6-N7 1°; C6-N7-O8-H15 180° | 12.71

Cc1cnn(CC[C@@]23C[C@@H](C(F)F)CCC[C@@H]2C3)c1:

- 1: N4-N5-C6-C7 -68°; N5-C6-C7-C8 -59°; C6-C7-C8-C9 -60°; C9-C10-C11-F12 -60° | 0.00
- 2: N4-N5-C6-C7 97°; N5-C6-C7-C8 -61°; C6-C7-C8-C9 -60°; C9-C10-C11-F12 67° | 2.99
- 3: N4-N5-C6-C7 96°; N5-C6-C7-C8 -59°; C6-C7-C8-C9 85°; C9-C10-C11-F12 66° | 5.45
- 4: N4-N5-C6-C7 69°; N5-C6-C7-C8 59°; C6-C7-C8-C9 66°; C9-C10-C11-F12 66° | 5.94
- 5: N4-N5-C6-C7 68°; N5-C6-C7-C8 57°; C6-C7-C8-C9 -85°; C9-C10-C11-F12 -179° | 6.44

Cc1cnn(CC[C@@]23C[C@@H](C(F)F)CCC[C@H]2C3)c1:

- 1: N4-N5-C6-C7 70°; N5-C6-C7-C8 64°; C6-C7-C8-C9 73°; C9-C10-C11-F12 -169° | 0.00
- 2: N4-N5-C6-C7 101°; N5-C6-C7-C8 -62°; C6-C7-C8-C9 84°; C9-C10-C11-F12 73° | 1.38
- 3: N4-N5-C6-C7 -74°; N5-C6-C7-C8 -180°; C6-C7-C8-C9 78°; C9-C10-C11-F12 65° | 1.70
- 4: N4-N5-C6-C7 -95°; N5-C6-C7-C8 59°; C6-C7-C8-C9 70°; C9-C10-C11-F12 -169° | 3.30
- 5: N4-N5-C6-C7 71°; N5-C6-C7-C8 178°; C6-C7-C8-C9 78°; C9-C10-C11-F12 -53° | 5.12

Cc1cnn(CC[C@@]23C[C@H](C(F)F)CCC[C@@H]2C3)c1:

- 1: N4-N5-C6-C7 -94°; N5-C6-C7-C8 57°; C6-C7-C8-C9 61°; C9-C10-C11-F12 179° | 0.00
- 2: N4-N5-C6-C7 -73°; N5-C6-C7-C8 172°; C6-C7-C8-C9 65°; C9-C10-C11-F12 61° | 1.78
- 3: N4-N5-C6-C7 99°; N5-C6-C7-C8 -57°; C6-C7-C8-C9 86°; C9-C10-C11-F12 -55° | 1.81
- 4: N4-N5-C6-C7 -48°; N5-C6-C7-C8 -62°; C6-C7-C8-C9 -60°; C9-C10-C11-F12 175° | 3.24
- 5: N4-N5-C6-C7 70°; N5-C6-C7-C8 173°; C6-C7-C8-C9 64°; C9-C10-C11-F12 -58° | 3.59